## Calculated reaction enthalpies from bond strengths (isolated molecules, 298.15 K, bond dissociation enthalpies in kcal/mol, ±0.6 kcal/mol)

O=[N+]([O-])c1ccc(COS(=O)(=O)O)cc1 + methane, C -> Cc1ccc([N+](=O)[O-])cc1 + COS(=O)(=O)O; broken C-C in O=[N+]([O-])c1ccc(COS(=O)(=O)O)cc1 103.8, C-H in methane, C 104.7; formed C-C in Cc1ccc([N+](=O)[O-])cc1 104.4, C-H in COS(=O)(=O)O 101.7; ΔH 208.5 - 206.1 = 2.4 kcal/mol